# Bond dissociation enthalpy by substituent, computed (isolated molecules, 298.15 K, ±0.5 kcal/mol)

{"substituent": "carboxy", "molecule": "O=C(O)C(=O)CCO", "product": "O=C(O)C(=O)[CH]CO + [H]", "bond_dissociation_enthalpy_kcal_per_mol": 91.6}
{"substituent": "H", "molecule": "O=CCCO", "product": "O=C[CH]CO + [H]", "bond_dissociation_enthalpy_kcal_per_mol": 92.7}
{"substituent": "hydroxymethyl", "molecule": "O=C(CO)CCO", "product": "O=C([CH]CO)CO + [H]", "bond_dissociation_enthalpy_kcal_per_mol": 94.7}
{"substituent": "acetoxy", "molecule": "CC(=O)OC(=O)CCO", "product": "CC(=O)OC(=O)[CH]CO + [H]", "bond_dissociation_enthalpy_kcal_per_mol": 95.8}
{"substituent": "amino", "molecule": "NC(=O)CCO", "product": "NC(=O)[CH]CO + [H]", "bond_dissociation_enthalpy_kcal_per_mol": 96.4}

{"substituent": "silyl", "molecule": "[SiH3][SiH2]CS", "product": "[SiH2][SiH3] + [CH2]S", "bond_dissociation_enthalpy_kcal_per_mol": 77.3}
{"substituent": "H", "molecule": "[SiH3]CS", "product": "[SiH3] + [CH2]S", "bond_dissociation_enthalpy_kcal_per_mol": 79.8}
{"substituent": "acetyl", "molecule": "CC(=O)[SiH2]CS", "product": "CC(=O)[SiH2] + [CH2]S", "bond_dissociation_enthalpy_kcal_per_mol": 80.0}
{"substituent": "4-fluorophenyl", "molecule": "Fc1ccc([SiH2]CS)cc1", "product": "Fc1ccc([SiH2])cc1 + [CH2]S", "bond_dissociation_enthalpy_kcal_per_mol": 80.7}
{"substituent": "methyl", "molecule": "C[SiH2]CS", "product": "C[SiH2] + [CH2]S", "bond_dissociation_enthalpy_kcal_per_mol": 82.2}

{"substituent": "methylthio", "molecule": "CSCOC(=O)c1cccc(OC(C)=O)c1", "product": "CSCOC(=O)c1cc[c]c(OC(C)=O)c1 + [H]", "bond_dissociation_enthalpy_kcal_per_mol": 113.6}
{"substituent": "mercapto", "molecule": "CC(=O)Oc1cccc(C(=O)OCS)c1", "product": "CC(=O)Oc1[c]ccc(C(=O)OCS)c1 + [H]", "bond_dissociation_enthalpy_kcal_per_mol": 113.7}
{"substituent": "chloro", "molecule": "CC(=O)Oc1cccc(C(=O)OCCl)c1", "product": "CC(=O)Oc1[c]ccc(C(=O)OCCl)c1 + [H]", "bond_dissociation_enthalpy_kcal_per_mol": 113.7}
{"substituent": "acetamido", "molecule": "CC(=O)NCOC(=O)c1cccc(OC(C)=O)c1", "product": "CC(=O)NCOC(=O)c1cc[c]c(OC(C)=O)c1 + [H]", "bond_dissociation_enthalpy_kcal_per_mol": 113.7}
{"substituent": "dimethylamino", "molecule": "CC(=O)Oc1cccc(C(=O)OCN(C)C)c1", "product": "CC(=O)Oc1[c]ccc(C(=O)OCN(C)C)c1 + [H]", "bond_dissociation_enthalpy_kcal_per_mol": 113.8}